**Enthalpies of isomers (computed, gas phase, 298.15 K)**

C21H37NO2 (±1.4 kJ/mol)

| isomer | relative enthalpy (kJ/mol) |
| --- | --- |
| C[C@]1(C(=O)O)CCCC[C@H]1CNC1CC[C@H]2CCCCC[C@@H]2CC1 | 3.7 |
| C[C@]1(C(=O)O)CCCC[C@@H]1CNC1CC[C@H]2CCCCC[C@@H]2CC1 | 0.0 |
| C[C@]1(C(=O)O)CCCC[C@H]1CN[C@H]1CC[C@@H]2CCCCC[C@@H]2CC1 | 15.6 |
| C[C@]1(C(=O)O)CCCC[C@H]1CN[C@@H]1CC[C@@H]2CCCCC[C@@H]2CC1 | 9.1 |

C11H19NO (±2 kJ/mol)

| isomer | relative enthalpy (kJ/mol) |
| --- | --- |
| C#CCCC(=O)N(C)CC(C)(C)C | 0.0 |
| CN(CC1CC1)C(=O)CC1CCC1 | 16.2 |

C11H18OS (±1 kJ/mol)

| isomer | relative enthalpy (kJ/mol) |
| --- | --- |
| C[S@](=O)[C@@H]1C=C[C@@H](C(C)(C)C)C=C1 | 0.0 |
| C[S@](=O)[C@@H]1C=C[C@H](C(C)(C)C)C=C1 | 1.3 |